# Conformers, computed (gas phase, atoms numbered as in the SMILES, hydrogens last, from a machine-learned potential, ±0.004 eV)

## CN(C)[C@@H](O)/C=C/[Si](C)(C)C

| conformer | shape | ΔE (eV) |
| --- | --- | --- |
| 1 | C1-N2-C4-O5 63°; N2-C4-O5-H19 79°; N2-C4-C6-C7 -140°; C6-C7-Si8-C9 123° | 0.000 |
| 2 | C1-N2-C4-O5 163°; N2-C4-O5-H19 -44°; N2-C4-C6-C7 97°; C6-C7-Si8-C9 -123° | 0.007 |
| 3 | C1-N2-C4-O5 -59°; N2-C4-O5-H19 -72°; N2-C4-C6-C7 -134°; C6-C7-Si8-C9 120° | 0.024 |
| 4 | C1-N2-C4-O5 -71°; N2-C4-O5-H19 -44°; N2-C4-C6-C7 -119°; C6-C7-Si8-C9 120° | 0.037 |
| 5 | C1-N2-C4-O5 -61°; N2-C4-O5-H19 -176°; N2-C4-C6-C7 -122°; C6-C7-Si8-C9 -57° | 0.084 |

## CN(C)[C@@H](O)/C=C\[Si](C)(C)C

| conformer | shape | ΔE (eV) |
| --- | --- | --- |
| 1 | C1-N2-C4-O5 68°; N2-C4-O5-H19 -70°; N2-C4-C6-C7 53°; C6-C7-Si8-C9 155° | 0.000 |
| 2 | C1-N2-C4-O5 -62°; N2-C4-O5-H19 79°; N2-C4-C6-C7 47°; C6-C7-Si8-C9 40° | 0.012 |
| 3 | C1-N2-C4-O5 -61°; N2-C4-O5-H19 80°; N2-C4-C6-C7 -163°; C6-C7-Si8-C9 83° | 0.014 |
| 4 | C1-N2-C4-O5 164°; N2-C4-O5-H19 -43°; N2-C4-C6-C7 118°; C6-C7-Si8-C9 176° | 0.046 |
| 5 | C1-N2-C4-O5 50°; N2-C4-O5-H19 77°; N2-C4-C6-C7 -42°; C6-C7-Si8-C9 80° | 0.064 |

## C=Cc1cccc(NCc2ccccc2)c1

| conformer | shape | ΔE (eV) |
| --- | --- | --- |
| 1 | C1-C2-C3-C4 167°; C6-C7-N8-C9 164°; C7-N8-C9-C10 78°; N8-C9-C10-C11 27° | 0.000 |
| 2 | C1-C2-C3-C4 1°; C6-C7-N8-C9 -18°; C7-N8-C9-C10 80°; N8-C9-C10-C11 -158° | 0.025 |
| 3 | C1-C2-C3-C4 7°; C6-C7-N8-C9 -20°; C7-N8-C9-C10 81°; N8-C9-C10-C11 28° | 0.026 |
| 4 | C1-C2-C3-C4 -176°; C6-C7-N8-C9 -165°; C7-N8-C9-C10 174°; N8-C9-C10-C11 67° | 0.029 |
| 5 | C1-C2-C3-C4 2°; C6-C7-N8-C9 -19°; C7-N8-C9-C10 -174°; N8-C9-C10-C11 111° | 0.036 |